Calculated bonds broken and formed (gas phase, 298.15 K, bond dissociation enthalpies in kcal/mol, machine-learned potential, ±0.5 kcal/mol)

styrene (C=Cc1ccccc1) + water (O) -> C=Cc1ccc(O)cc1 + hydrogen ([H][H]); broken C-H in styrene (C=Cc1ccccc1) 113.0, O-H in water (O) 118.6; formed C-O in C=Cc1ccc(O)cc1 111.7, H-H in hydrogen ([H][H]) 104.1; ΔH 231.6 - 215.8 = 15.8 kcal/mol

C=Cc1ccncc1 + ammonia (N) -> NC=Cc1ccncc1 + hydrogen ([H][H]); broken C-H in C=Cc1ccncc1 111.1, N-H in ammonia (N) 107.2; formed C-N in NC=Cc1ccncc1 103.4, H-H in hydrogen ([H][H]) 104.1; ΔH 218.3 - 207.5 = 10.8 kcal/mol

CC#CC=CC(C)(C)C + chloromethane (CCl) -> methane (C) + CC#CC=CC(C)(C)CCl; broken H-C in CC#CC=CC(C)(C)C 102.3, C-Cl in chloromethane (CCl) 83.6; formed H-C in methane (C) 104.7, C-Cl in CC#CC=CC(C)(C)CCl 85.5; ΔH 185.9 - 190.2 = -4.3 kcal/mol

CC#CC=CC(C)=O + hydrogen ([H][H]) -> methane (C) + C#CC=CC(C)=O; broken C-C in CC#CC=CC(C)=O 125.2, H-H in hydrogen ([H][H]) 104.1; formed C-H in methane (C) 104.7, C-H in C#CC=CC(C)=O 132.0; ΔH 229.3 - 236.7 = -7.4 kcal/mol